**Isomers of C18H28N2O2S2, computed (gas phase, 298.15 K, machine-learned potential, ±0.015 eV)**

isomer: enthalpy above the lowest of these (eV)
O=S(=O)(N[C@H]1CCC[C@@H]2CSCCCC[C@H]2CC1)c1cccnc1: 0.157
O=S(=O)(N[C@H]1CCC[C@@H]2CSCCCC[C@@H]2CC1)c1cccnc1: 0.109
O=S(=O)(N[C@H]1CCC[C@H]2CSCCCC[C@@H]2CC1)c1cccnc1: 0.078
O=S(=O)(N[C@H]1CCC[C@H]2CSCCCC[C@H]2CC1)c1cccnc1: 0.000